A relaxed molecule: calculated positions (Å); atoms in the order of the SMILES, hydrogens last

# Cc1ccc(-c2ccc(O)[nH]2)cc1

24
Cc1ccc(-c2ccc(O)[nH]2)cc1
C -2.683 1.510 -2.977
C -1.753 0.954 -1.936
C -0.841 1.766 -1.271
C 0.036 1.242 -0.327
C 0.019 -0.118 -0.007
C 0.928 -0.685 0.979
C 1.402 -1.964 1.145
C 2.290 -1.975 2.261
C 2.317 -0.690 2.734
O 2.955 -0.093 3.771
N 1.516 0.091 1.965
C -0.906 -0.933 -0.669
C -1.768 -0.407 -1.618
H -3.693 1.125 -2.847
H -2.723 2.596 -2.924
H -2.354 1.236 -3.980
H -0.805 2.824 -1.499
H 0.757 1.901 0.141
H 1.168 -2.803 0.511
H 2.843 -2.810 2.653
H 3.434 -0.767 4.255
H 1.295 1.046 2.174
H -0.957 -1.985 -0.420
H -2.476 -1.060 -2.112

Aromatic bonds: C2:C3, C2:C13, C3:C4, C4:C5, C5:C12, C6:C7, C6:N11, C7:C8, C8:C9, C9:N11, C12:C13